## Bonds broken and formed (computed, gas phase, 298.15 K, bond dissociation enthalpies in kJ/mol, ±2 kJ/mol)

BrN1CCOC(C2CC2)C1 + ClCl (chlorine) -> ClC1CC1 (chlorocyclopropane) + ClC1CN(Br)CCO1
Broken: C-C in BrN1CCOC(C2CC2)C1 405.3, Cl-Cl in ClCl (chlorine) 242.0
Formed: C-Cl in ClC1CC1 (chlorocyclopropane) 383.8, C-Cl in ClC1CN(Br)CCO1 343.5
ΔH = 647.3 - 727.3 = -80.0 kJ/mol